Reaction enthalpies from bond strengths, computed (isolated molecules, 298.15 K, bond dissociation enthalpies in kcal/mol, from a machine-learned potential, ±0.5 kcal/mol)

CCCCCCCC#N + chlorine (ClCl) → CCCCCCCl + N#CCCl: ΔH -15.1 kcal/mol
  broken: C-C in CCCCCCCC#N 83.3, Cl-Cl in chlorine (ClCl) 57.8
  formed: C-Cl in CCCCCCCl 85.1, C-Cl in N#CCCl 71.1

CC1CS1 + hydrogen peroxide (OO) → water (O) + CC1(O)CS1: ΔH -66.8 kcal/mol
  broken: H-C in CC1CS1 100.0, O-O in hydrogen peroxide (OO) 50.1
  formed: H-O in water (O) 118.6, C-O in CC1(O)CS1 98.3